## Geometry and vibrations, calculated (gas phase, Å, at the energy minimum)

### C#C[C@H]1CCCC[C@@H]1Br, C8H11Br

Harmonic vibrations (cm^-1): 96, 130, 137, 188, 249, 301, 359, 378, 439, 469, 554, 646, 656, 660, 687, 795, 825, 868, 887, 919, 964, 1032, 1056, 1060, 1102, 1138, 1161, 1169, 1227, 1278, 1305, 1318, 1339, 1355, 1376, 1393, 1395, 1400, 1480, 1490, 1495, 1506, 2166, 3029, 3035, 3042, 3050, 3065, 3085, 3092, 3098, 3102, 3123, 3460
Zero-point energy: 106.7 kcal/mol
Entropy at 298.15 K (vibrations below 60 cm^-1 counted as 60): 392.7 J/(mol K)
Rotational constants (GHz): 1.810, 0.790, 0.685

20
C8H11Br
H 1.094 -1.099 1.840
H 1.349 -1.203 -0.620
H -0.663 -0.018 -1.763
C -1.176 0.856 0.086
Br -1.013 2.576 1.021
H -0.711 1.741 -1.810
H -1.841 -3.519 -0.428
H 2.625 -0.218 0.076
C 0.808 -0.245 1.226
C -0.714 -0.268 1.025
H -1.208 -0.137 1.989
H -2.242 0.771 -0.100
H 1.627 0.865 -1.950
C -1.156 -1.549 0.463
H 1.061 0.660 1.780
C -1.519 -2.594 -0.018
C 1.117 0.906 -0.987
C 1.551 -0.261 -0.105
H 1.401 1.848 -0.514
C -0.390 0.888 -1.213

### C#C[C@H]1CCCC[C@H]1C(F)(F)F, C9H11F3

Harmonic vibrations (cm^-1): 52, 95, 124, 144, 179, 248, 259, 295, 347, 366, 394, 428, 486, 536, 569, 590, 648, 654, 672, 713, 789, 823, 854, 883, 924, 932, 973, 1024, 1053, 1089, 1107, 1120, 1160, 1175, 1187, 1241, 1267, 1287, 1314, 1318, 1342, 1356, 1372, 1387, 1393, 1405, 1426, 1489, 1493, 1498, 1510, 2172, 3021, 3031, 3041, 3043, 3053, 3068, 3085, 3090, 3098, 3105, 3462
Zero-point energy: 116.2 kcal/mol
Entropy at 298.15 K (vibrations below 60 cm^-1 counted as 60): 429.3 J/(mol K)
Rotational constants (GHz): 1.357, 0.776, 0.635

23
C9H11F3
C 0.771 1.609 0.882
F -1.563 -1.811 -2.132
C -1.697 -0.145 0.839
H 2.620 0.513 1.109
H -1.802 0.475 -1.142
C 0.048 -0.596 -0.904
C -2.235 -0.516 1.852
H -1.150 2.407 0.283
H 0.391 1.275 1.850
F -0.851 -2.721 -0.314
C -0.492 -1.940 -1.335
C -1.039 0.355 -0.371
C 1.818 0.621 0.378
C -0.391 1.724 -0.097
H 2.273 1.011 -0.537
C 1.199 -0.743 0.087
F 0.434 -2.616 -2.036
H 1.221 2.591 1.035
H 1.948 -1.424 -0.318
H -0.034 2.125 -1.049
H 0.818 -1.184 1.009
H -2.715 -0.861 2.734
H 0.430 -0.147 -1.825